**Electron affinities of radicals, calculated (gas phase, 298.15 K, from a machine-learned potential, ±2 kJ/mol)**

radical	anion	electron affinity (kJ/mol)
[NH]Cc1ccc(N)nn1	[NH-]Cc1ccc(N)nn1	114.1
[NH]Cc1ccc(F)nn1	[NH-]Cc1ccc(F)nn1	141.3
Nc1ccc(C[O])nn1	Nc1ccc(C[O-])nn1	221.4
[NH]c1ccc(CN)nn1	[NH-]c1ccc(CN)nn1	225.4
[NH]c1ccc(CO)nn1	[NH-]c1ccc(CO)nn1	243.2
[NH]c1ccc(Br)nn1	[NH-]c1ccc(Br)nn1	255.3
Fc1ccc([S])nn1	Fc1ccc([S-])nn1	293.2
[NH]c1ccc(C=O)nn1	[NH-]c1ccc(C=O)nn1	296.2
N#Cc1ccc([NH])nn1	N#Cc1ccc([NH-])nn1	303.9